Distorted molecules, calculated positions (Å) and forces (eV/Å, ±0.009). Atoms in the order of the SMILES, hydrogens last

CS(=O)(=O)c1ccc(CCl)s1

Energy above the relaxed shape: 11.045 eV

atom x y z Fx Fy Fz
C1 -2.776 1.242 0.439 -8.039 -9.698 -1.759
S2 -1.949 0.226 1.271 5.385 -3.109 15.020
O3 -1.511 1.115 2.714 -1.215 -2.696 -6.168
O4 -2.580 -1.031 1.809 0.404 2.647 -3.087
C5 -0.513 -0.224 0.479 -1.814 28.107 15.148
C6 -0.376 -1.150 -0.026 8.494 -28.996 -18.126
C7 1.235 -1.350 -0.754 -4.120 0.483 0.849
C8 1.799 -0.177 -0.526 2.571 1.395 0.420
C9 3.235 0.252 -1.016 -1.979 -8.100 0.845
Cl10 3.352 1.339 -2.186 -0.054 3.468 -3.838
S11 1.106 0.865 0.657 -2.390 -0.426 -0.350
H12 -2.996 0.643 -0.419 -0.953 0.333 -1.175
H13 -3.553 1.227 1.128 -2.427 0.892 0.642
H14 -2.411 2.020 0.293 5.894 12.371 -2.282
H15 -0.890 -2.000 -0.404 -1.045 -0.217 0.517
H16 1.418 -2.120 -1.495 0.171 0.102 0.276
H17 3.589 -0.879 -1.381 -0.256 2.985 0.691
H18 3.854 0.525 -0.253 1.373 0.457 2.378

Bond to hydrogen, length, relaxed length, force on H away from its neighbour:
C1–H12 1.069 1.086 0.952
C1–H13 1.039 1.087 2.229
C1–H14 0.872 1.087 13.892
C6–H15 1.063 1.078 0.495
C7–H16 1.084 1.080 -0.232
C9–H17 1.240 1.084 -2.999
C9–H18 1.020 1.085 2.735

C=C(C)NC(=S)NN(C)C

Energy above the relaxed shape: 0.317 eV

atom x y z Fx Fy Fz
C1 -1.967 2.002 1.870 2.338 -1.081 0.969
C2 -1.704 1.256 0.771 -0.987 1.546 1.276
C3 -2.614 1.334 -0.372 -1.209 -0.679 -2.245
N4 -0.636 0.417 0.537 0.387 0.598 1.420
C5 0.452 0.185 1.287 1.178 -0.632 0.172
S6 0.947 0.840 2.756 -0.307 -0.391 -0.851
N7 1.257 -0.800 0.692 0.603 0.150 0.607
N8 1.135 -1.084 -0.681 -0.508 -0.079 -0.107
C9 1.283 -2.522 -0.919 -0.196 0.419 1.900
C10 2.064 -0.287 -1.465 0.933 -1.302 0.065
H11 -2.829 2.621 1.915 -0.484 0.271 -0.144
H12 -1.248 1.979 2.743 -1.181 0.099 -1.189
H13 -3.506 1.955 -0.213 0.511 -0.068 0.254
H14 -3.023 0.324 -0.646 0.444 0.672 0.191
H15 -2.114 1.719 -1.299 -0.246 -0.283 0.727
H16 -0.623 -0.098 -0.302 -0.084 -0.653 -1.187
H17 2.202 -0.872 1.112 -0.819 0.194 -0.355
H18 0.544 -3.034 -0.291 0.233 0.066 -0.295
H19 1.143 -2.768 -1.930 -0.368 -0.060 -1.368
H20 2.272 -2.871 -0.636 0.353 -0.084 0.171
H21 1.929 -0.506 -2.525 -0.101 0.102 0.081
H22 1.901 0.745 -1.265 -0.068 0.819 0.089
H23 3.110 -0.575 -1.197 -0.421 0.376 -0.180

Bond to hydrogen, length, relaxed length, force on H away from its neighbour:
C1–H11 1.062 1.080 0.545
C1–H12 1.131 1.075 -1.670
C3–H13 1.098 1.086 -0.417
C3–H14 1.124 1.092 -0.812
C3–H15 1.121 1.092 -0.808
N4–H16 0.985 1.013 1.352
N7–H17 1.037 1.014 -0.904
C9–H18 1.097 1.086 -0.357
C9–H19 1.050 1.088 1.380
C9–H20 1.086 1.098 0.393
C10–H21 1.091 1.088 -0.087
C10–H22 1.064 1.088 0.822
C10–H23 1.118 1.098 -0.534